Enthalpies of isomers, computed (isolated molecules, 298.15 K)

**C9H11NO2 (±0.02 eV)**

isomer,enthalpy above the lowest of these (eV)
C#CCCC(=O)O/N=C/C1CC1,4.213
C#C/C=N\OC(=O)CC1CCC1,4.314
Nc1ccc(CCOC=O)cc1,0.000
O=NOCCCc1ccccc1,2.750

**C5H6ClFO (±0.016 eV)**

isomer,enthalpy above the lowest of these (eV)
C=C(Cl)CO/C=C\F,0.941
O=C=C(CF)CCCl,0.000
O=C=C(CCl)CCF,0.035

**C13H27PS (±0.011 eV)**

isomer,enthalpy above the lowest of these (eV)
C[P@](CC(C)(C)C)[C@]1(C)CCCC[C@@H]1S,0.069
C[P@](CC(C)(C)C)[C@@]1(C)CCCC[C@@H]1S,0.000
C[P@](CC(C)(C)C)[C@]1(C)CCCC[C@H]1S,0.039
C[P@](CC(C)(C)C)[C@@]1(C)CCCC[C@H]1S,0.062

**C2H6BrP (±0.009 eV)**

isomer,enthalpy above the lowest of these (eV)
C[P@H]CBr,0.629
CC[P@H]Br,0.000